Calculated reaction energies (gas phase, 298.15 K, ±0.03 eV)

| reaction | reaction enthalpy (eV) | Gibbs energy of reaction (eV) |
| --- | --- | --- |
| CC(C=O)c1ccc(Cl)cc1 + ClCl -> CC(C=O)c1ccc(Cl)cc1Cl + Cl | -1.237 | -1.208 |
| CC(C=O)c1ccc(F)cc1 + O[N+](=O)[O-] -> CC(C=O)c1ccc(F)c([N+](=O)[O-])c1 + O | -0.988 | -0.926 |
| CC(C=O)c1ccc(N)cc1 + OO -> CC(C(=O)O)c1ccc(N)cc1 + O | -3.804 | -3.735 |
| CC(C=O)c1ccncc1 + CO -> COC(O)C(C)c1ccncc1 | -0.566 | 0.011 |